Conformers of c1ccc(CCC[C@H]2NCC[C@H]3SC[C@@H]23)cc1, computed (isolated molecules, atoms numbered as in the SMILES, hydrogens last, ±0.4 kJ/mol)

| conformer | shape | relative energy (kJ/mol) |
| --- | --- | --- |
| 1 | C3-C4-C5-C6 72°; C4-C5-C6-C7 60°; C5-C6-C7-C8 -178°; C6-C7-C8-N9 174°; C7 on C8 equatorial; S13 on C12 axial; C14 on C15 axial | 0.00 |
| 2 | C3-C4-C5-C6 -65°; C4-C5-C6-C7 -57°; C5-C6-C7-C8 -59°; C6-C7-C8-N9 -179°; C7 on C8 equatorial; S13 on C12 axial; C14 on C15 axial | 0.18 |
| 3 | C3-C4-C5-C6 -88°; C4-C5-C6-C7 -178°; C5-C6-C7-C8 176°; C6-C7-C8-N9 66°; C7 on C8 equatorial; S13 on C12 axial; C14 on C15 axial | 0.96 |
| 4 | C3-C4-C5-C6 -73°; C4-C5-C6-C7 -64°; C5-C6-C7-C8 177°; C6-C7-C8-N9 173°; C7 on C8 equatorial; S13 on C12 equatorial; C14 on C15 axial | 1.08 |
| 5 | C3-C4-C5-C6 -117°; C4-C5-C6-C7 71°; C5-C6-C7-C8 -74°; C6-C7-C8-N9 -180°; C7 on C8 equatorial; S13 on C12 axial; C14 on C15 axial | 2.67 |